Calculated conformers (gas phase, atoms numbered as in the SMILES, hydrogens last, ±0.1 kcal/mol)

**COC(CCO)(COC(F)(F)F)OC**

{"conformer": "1", "shape": "C1-O2-C3-C4 -56°; O2-C3-C4-C5 -174°; C3-C4-C5-O6 81°; C4-C5-O6-H22 -83°; O2-C3-C7-O8 -166°; hydrogen bond O6-H···O8 2.02 Å", "relative_energy_kcal_per_mol": 0.00}
{"conformer": "2", "shape": "C1-O2-C3-C4 -178°; O2-C3-C4-C5 179°; C3-C4-C5-O6 -61°; C4-C5-O6-H22 51°; O2-C3-C7-O8 -68°; hydrogen bond O6-H···O13 2.08 Å", "relative_energy_kcal_per_mol": 1.66}
{"conformer": "3", "shape": "C1-O2-C3-C4 -65°; O2-C3-C4-C5 -56°; C3-C4-C5-O6 62°; C4-C5-O6-H22 -53°; O2-C3-C7-O8 -53°; hydrogen bond O6-H···O2 2.09 Å", "relative_energy_kcal_per_mol": 1.80}
{"conformer": "4", "shape": "C1-O2-C3-C4 48°; O2-C3-C4-C5 60°; C3-C4-C5-O6 77°; C4-C5-O6-H22 -51°; O2-C3-C7-O8 -173°; hydrogen bond O6-H···O13 2.02 Å", "relative_energy_kcal_per_mol": 2.14}
{"conformer": "5", "shape": "C1-O2-C3-C4 70°; O2-C3-C4-C5 60°; C3-C4-C5-O6 -67°; C4-C5-O6-H22 58°; O2-C3-C7-O8 -44°; hydrogen bond O6-H···O2 2.10 Å", "relative_energy_kcal_per_mol": 2.17}

**COC(CCO)(OC)C(C)C**

{"conformer": "1", "shape": "C1-O2-C3-C4 56°; O2-C3-C4-C5 -97°; C3-C4-C5-O6 -74°; C4-C5-O6-H19 60°; O2-C3-O7-C8 -56°; hydrogen bond O6-H···O7 2.01 Å", "relative_energy_kcal_per_mol": 0.00}
{"conformer": "2", "shape": "C1-O2-C3-C4 175°; O2-C3-C4-C5 -23°; C3-C4-C5-O6 74°; C4-C5-O6-H19 -60°; O2-C3-O7-C8 61°; hydrogen bond O6-H···O2 2.02 Å", "relative_energy_kcal_per_mol": 2.63}
{"conformer": "3", "shape": "C1-O2-C3-C4 -51°; O2-C3-C4-C5 -175°; C3-C4-C5-O6 -67°; C4-C5-O6-H19 36°; O2-C3-O7-C8 44°; hydrogen bond O6-H···O7 1.93 Å", "relative_energy_kcal_per_mol": 2.79}
{"conformer": "4", "shape": "C1-O2-C3-C4 -55°; O2-C3-C4-C5 -52°; C3-C4-C5-O6 154°; C4-C5-O6-H19 175°; O2-C3-O7-C8 59°", "relative_energy_kcal_per_mol": 2.98}
{"conformer": "5", "shape": "C1-O2-C3-C4 63°; O2-C3-C4-C5 53°; C3-C4-C5-O6 76°; C4-C5-O6-H19 -42°; O2-C3-O7-C8 26°; hydrogen bond O6-H···O7 1.99 Å", "relative_energy_kcal_per_mol": 4.69}

**COC(CCO)(OC)c1ccc(Cl)cc1**

{"conformer": "1", "shape": "C1-O2-C3-C4 -55°; O2-C3-C4-C5 -178°; C3-C4-C5-O6 -68°; C4-C5-O6-H23 37°; O2-C3-O7-C8 52°; hydrogen bond O6-H···O7 1.95 Å", "relative_energy_kcal_per_mol": 0.00}
{"conformer": "2", "shape": "C1-O2-C3-C4 -178°; O2-C3-C4-C5 178°; C3-C4-C5-O6 82°; C4-C5-O6-H23 -66°; O2-C3-O7-C8 -60°", "relative_energy_kcal_per_mol": 0.73}
{"conformer": "3", "shape": "C1-O2-C3-C4 -178°; O2-C3-C4-C5 28°; C3-C4-C5-O6 -75°; C4-C5-O6-H23 60°; O2-C3-O7-C8 -63°; hydrogen bond O6-H···O2 2.02 Å", "relative_energy_kcal_per_mol": 1.61}
{"conformer": "4", "shape": "C1-O2-C3-C4 180°; O2-C3-C4-C5 -177°; C3-C4-C5-O6 -177°; C4-C5-O6-H23 -64°; O2-C3-O7-C8 59°", "relative_energy_kcal_per_mol": 1.61}
{"conformer": "5", "shape": "C1-O2-C3-C4 -54°; O2-C3-C4-C5 -170°; C3-C4-C5-O6 85°; C4-C5-O6-H23 -68°; O2-C3-O7-C8 50°", "relative_energy_kcal_per_mol": 1.88}

**COC(CCO)(OC)c1ccc(F)cc1**

{"conformer": "1", "shape": "C1-O2-C3-C4 55°; O2-C3-C4-C5 178°; C3-C4-C5-O6 68°; C4-C5-O6-H23 -36°; O2-C3-O7-C8 -52°; hydrogen bond O6-H···O7 1.94 Å", "relative_energy_kcal_per_mol": 0.00}
{"conformer": "2", "shape": "C1-O2-C3-C4 179°; O2-C3-C4-C5 -178°; C3-C4-C5-O6 177°; C4-C5-O6-H23 177°; O2-C3-O7-C8 60°", "relative_energy_kcal_per_mol": 1.18}
{"conformer": "3", "shape": "C1-O2-C3-C4 179°; O2-C3-C4-C5 -177°; C3-C4-C5-O6 -177°; C4-C5-O6-H23 -63°; O2-C3-O7-C8 60°", "relative_energy_kcal_per_mol": 1.62}
{"conformer": "4", "shape": "C1-O2-C3-C4 170°; O2-C3-C4-C5 69°; C3-C4-C5-O6 85°; C4-C5-O6-H23 -68°; O2-C3-O7-C8 63°", "relative_energy_kcal_per_mol": 1.85}
{"conformer": "5", "shape": "C1-O2-C3-C4 177°; O2-C3-C4-C5 -57°; C3-C4-C5-O6 77°; C4-C5-O6-H23 -51°; O2-C3-O7-C8 164°; hydrogen bond O6-H···O2 2.00 Å", "relative_energy_kcal_per_mol": 3.13}